Computed conformers of OC(O)(CCl)c1ccncc1 (isolated molecules, atoms numbered as in the SMILES, hydrogens last, ±0.4 kJ/mol)

conformer: shape | relative energy (kJ/mol)
1: H12-O1-C2-O3 67°; O1-C2-O3-H13 54°; O1-C2-C4-Cl5 53°; O1-C2-C6-C7 -158° | 0.0
2: H12-O1-C2-O3 73°; O1-C2-O3-H13 -73°; O1-C2-C4-Cl5 63°; O1-C2-C6-C7 -152° | 3.1
3: H12-O1-C2-O3 -64°; O1-C2-O3-H13 -60°; O1-C2-C4-Cl5 178°; O1-C2-C6-C7 40° | 8.5
4: H12-O1-C2-O3 -84°; O1-C2-O3-H13 70°; O1-C2-C4-Cl5 -64°; O1-C2-C6-C7 27° | 17.5
5: H12-O1-C2-O3 -71°; O1-C2-O3-H13 71°; O1-C2-C4-Cl5 60°; O1-C2-C6-C7 28° | 23.8